**Computed enthalpies of homolysis (gas phase, 298.15 K, machine-learned potential, ±2 kJ/mol)**

**CSc1ccc2ccc(O)cc2n1**

bond: radicals formed | enthalpy of homolysis (kJ/mol)
C-S: methyl radical, [CH3] + Oc1ccc2ccc([S])nc2c1 | 314
C-S: C[S] + Oc1ccc2cc[c]nc2c1 | 354
C-O: CSc1ccc2cc[c]cc2n1 + hydroxyl radical, [OH] | 469
C-H: [CH2]Sc1ccc2ccc(O)cc2n1 + hydrogen atom, [H] | 396
C-H: CSc1[c]cc2ccc(O)cc2n1 + hydrogen atom, [H] | 477
C-H: CSc1c[c]c2ccc(O)cc2n1 + hydrogen atom, [H] | 471
C-H: CSc1ccc2[c]cc(O)cc2n1 + hydrogen atom, [H] | 473
C-H: CSc1ccc2c[c]c(O)cc2n1 + hydrogen atom, [H] | 478
O-H: CSc1ccc2ccc([O])cc2n1 + hydrogen atom, [H] | 367
C-H: CSc1ccc2ccc(O)[c]c2n1 + hydrogen atom, [H] | 484

**CSc1ccc2ccc(O)nc2c1**

C-S: methyl radical, [CH3] + Oc1ccc2ccc([S])cc2n1 | 287
C-S: C[S] + Oc1ccc2cc[c]cc2n1 | 366
C-O: CSc1ccc2cc[c]nc2c1 + hydroxyl radical, [OH] | 481
C-H: [CH2]Sc1ccc2ccc(O)nc2c1 + hydrogen atom, [H] | 395
C-H: CSc1[c]cc2ccc(O)nc2c1 + hydrogen atom, [H] | 476
C-H: CSc1c[c]c2ccc(O)nc2c1 + hydrogen atom, [H] | 472
C-H: CSc1ccc2[c]cc(O)nc2c1 + hydrogen atom, [H] | 473
C-H: CSc1ccc2c[c]c(O)nc2c1 + hydrogen atom, [H] | 481
O-H: CSc1ccc2ccc([O])nc2c1 + hydrogen atom, [H] | 406
C-H: CSc1[c]c2nc(O)ccc2cc1 + hydrogen atom, [H] | 479